**Conformers of C[C@@H]1OCCC[C@H](CC(=O)c2nn[nH]n2)[C@@H]1C(C)(C)C (computed, isolated molecules, atoms numbered as in the SMILES, hydrogens last, machine-learned potential, ±0.4 kJ/mol)**

conformer  shape                                                                       ΔE (kJ/mol)
1          C6-C7-C8-C9 69°; C7-C8-C9-O10 12°; C8-C9-C11-N12 1°; C7-C16-C17-C18 152°    0.00
2          C6-C7-C8-C9 69°; C7-C8-C9-O10 7°; C8-C9-C11-N12 -2°; C7-C16-C17-C18 65°     0.81
3          C6-C7-C8-C9 62°; C7-C8-C9-O10 -106°; C8-C9-C11-N12 7°; C7-C16-C17-C18 178°  0.97
4          C6-C7-C8-C9 66°; C7-C8-C9-O10 19°; C8-C9-C11-N12 -177°; C7-C16-C17-C18 36°  3.39
5          C6-C7-C8-C9 71°; C7-C8-C9-O10 61°; C8-C9-C11-N12 2°; C7-C16-C17-C18 -54°    6.02